**Isomers (calculated, gas phase, 298.15 K)**

**C8H16O (±0.8 kJ/mol)**

isomer: ΔH relative to the lowest isomer listed (kJ/mol)
- CC(C)[C@@H]1CC[C@H](O)C1: 0.0
- CC(C)[C@@H]1CC[C@@H](O)C1: 0.4

**C4H6BNO4 (±1.9 kJ/mol)**

- O=C1C[C@@H](B(O)O)C(=O)N1: 0.0
- NC(=O)CC(=C=O)B(O)O: 97.0
- CC#CN(B(O)O)C(=O)O: 129.4
- O=[N+]([O-])C=C=CCB(O)O: 528.0

**C16H20N4O3S (±4 kJ/mol)**

- NC(=O)C[C@@](c1c[nH]cn1)([C@@H]1CCCc2ccccc21)S(N)(=O)=O: 0.0
- CCOC[C@@H](O)c1cc(C)cnc1N(/C=N/c1ccns1)C(C)=O: 144.2